**Computed conformers of C/N=C/c1ccc([N+](=O)[O-])cc1 (gas phase, atoms numbered as in the SMILES, hydrogens last, from a machine-learned potential, ±0.004 eV)**

| conformer | shape | ΔE (eV) |
| --- | --- | --- |
| 1 | N2-C3-C4-C5 -179°; C6-C7-N8-O9 1° | 0.000 |
| 2 | N2-C3-C4-C5 0°; C6-C7-N8-O9 0° | 0.084 |